Isomers (computed, isolated molecules, 298.15 K, machine-learned potential, ±1.9 kJ/mol)

C6H10F3NO4:

isomer: relative enthalpy (kJ/mol)
ON[C@]1(OC(F)(F)F)CCO[C@H](O)C1: 127
COC(COC(F)(F)F)(OC)C(N)=O: 8
CC(=O)NCOCOCOC(F)(F)F: 0

C15H24N2O3SSi:

C[Si](C)(C)c1ccc(C(=O)N[C@H]2CCC[C@H]2S(N)(=O)=O)cc1: 4
C[Si](C)(C)c1ccc(C(=O)N[C@H]2CCC[C@@H]2S(N)(=O)=O)cc1: 0